Isomers of C5H11NO4S, computed (gas phase, 298.15 K, machine-learned potential, ±2 kJ/mol):

isomer: enthalpy above the lowest of these (kJ/mol)
CCCNS(=O)(=O)CC(=O)O: 0.0
CCNS(=O)(=O)CC(=O)OC: 37.7